## Isomers (calculated, gas phase, 298.15 K, machine-learned potential, ±0.2 kcal/mol)

### C10H17NO

isomer: ΔH relative to the lowest isomer listed (kcal/mol)
C=C[C@H](CC)C[C@@H](C=C)C(N)=O: 0.0
C=C[C@H](CC)C[C@H](C=C)C(N)=O: 2.1

### C5H8N2S

CC(C)c1ncns1: 0.0
CC(C)c1csnn1: 20.8

### C9H9ClFN

Fc1ccc(/C=N\CCCl)cc1: 6.1
Fc1ccc(/C=N/CCCl)cc1: 0.0